Conformers (calculated, isolated molecules, atoms numbered as in the SMILES, hydrogens last, ±0.4 kJ/mol):

C[S@@](=O)[C@@H](N)C(=O)NCc1ccc(N)cc1:

| conformer | shape | ΔE (kJ/mol) |
| --- | --- | --- |
| 1 | C1-S2-C4-N5 -72°; S2-C4-N5-H21 -28°; S2-C4-C6-O7 63°; C4-C6-N8-C9 168°; C6-N8-C9-C10 -78°; hydrogen bond N5-H···O3 2.08 Å; hydrogen bond N8-H···N5 2.17 Å | 0.0 |
| 2 | C1-S2-C4-N5 64°; S2-C4-N5-H21 -120°; S2-C4-C6-O7 -127°; C4-C6-N8-C9 -174°; C6-N8-C9-C10 81°; hydrogen bond N5-H···O7 2.09 Å; hydrogen bond N8-H···O3 1.97 Å | 0.1 |
| 3 | C1-S2-C4-N5 -73°; S2-C4-N5-H21 59°; S2-C4-C6-O7 35°; C4-C6-N8-C9 174°; C6-N8-C9-C10 -86° | 4.2 |
| 4 | C1-S2-C4-N5 -75°; S2-C4-N5-H21 63°; S2-C4-C6-O7 34°; C4-C6-N8-C9 -176°; C6-N8-C9-C10 175° | 8.1 |
| 5 | C1-S2-C4-N5 -75°; S2-C4-N5-H21 62°; S2-C4-C6-O7 35°; C4-C6-N8-C9 -176°; C6-N8-C9-C10 145° | 8.2 |

O=Cc1cccc(C(=O)CCl)c1:

| conformer | shape | ΔE (kJ/mol) |
| --- | --- | --- |
| 1 | O1-C2-C3-C4 1°; C6-C7-C8-O9 -176°; C7-C8-C10-Cl11 70° | 0.0 |
| 2 | O1-C2-C3-C4 -179°; C6-C7-C8-O9 8°; C7-C8-C10-Cl11 67° | 0.1 |
| 3 | O1-C2-C3-C4 180°; C6-C7-C8-O9 0°; C7-C8-C10-Cl11 180° | 2.7 |
| 4 | O1-C2-C3-C4 -180°; C6-C7-C8-O9 -177°; C7-C8-C10-Cl11 70° | 3.7 |
| 5 | O1-C2-C3-C4 0°; C6-C7-C8-O9 -180°; C7-C8-C10-Cl11 -180° | 4.1 |

19
O=Cc1cccc(C(=O)CCl)c1 conformer 1, 0.0 kJ/mol
O 0.2647 3.8603 -1.7992
C 0.4262 2.6662 -1.8979
C 0.1319 1.7004 -0.8152
C -0.3745 2.1462 0.4091
C -0.6434 1.2333 1.4148
C -0.4083 -0.1248 1.2062
C 0.1001 -0.5745 -0.0111
C 0.4079 -2.0082 -0.2741
O 0.9221 -2.3646 -1.3125
C 0.1005 -3.0446 0.7914
Cl -1.6616 -3.2436 0.9726
C 0.3672 0.3498 -1.0233
H 0.8147 2.2206 -2.8299
H -0.5476 3.2043 0.5453
H -1.0380 1.5689 2.3626
H -0.6388 -0.8259 1.9951
H 0.5016 -2.7624 1.7611
H 0.5105 -3.9944 0.4696
H 0.7649 -0.0070 -1.9646

19
O=Cc1cccc(C(=O)CCl)c1 conformer 2, 0.1 kJ/mol
O -0.6405 1.8572 2.8298
C 0.2200 2.1236 2.0234
C 0.5136 1.3065 0.8257
C 1.5450 1.6809 -0.0290
C 1.8345 0.9123 -1.1538
C 1.0915 -0.2276 -1.4147
C 0.0470 -0.6061 -0.5620
C -0.6978 -1.8578 -0.8820
O -0.3261 -2.6074 -1.7590
C -1.9384 -2.2067 -0.0818
Cl -3.2322 -1.0290 -0.4201
C -0.2426 0.1658 0.5562
H 0.8535 3.0198 2.1459
H 2.1200 2.5723 0.1880
H 2.6353 1.2012 -1.8185
H 1.3006 -0.8461 -2.2756
H -2.2837 -3.1843 -0.3963
H -1.7523 -2.1929 0.9889
H -1.0472 -0.0816 1.2346

19
O=Cc1cccc(C(=O)CCl)c1 conformer 3, 2.7 kJ/mol
O -3.1214 1.4115 0.4753
C -2.1400 2.0410 0.1550
C -0.8033 1.4417 -0.0504
C 0.2649 2.2505 -0.4208
C 1.5268 1.6944 -0.6156
C 1.7116 0.3331 -0.4385
C 0.6401 -0.4883 -0.0653
C 0.9092 -1.9504 0.1090
O 2.0123 -2.4086 -0.0643
C -0.2764 -2.8118 0.5127
Cl 0.1533 -4.5105 0.6810
C -0.6171 0.0704 0.1281
H -2.1938 3.1317 -0.0056
H 0.1077 3.3131 -0.5553
H 2.3582 2.3205 -0.9043
H 2.6797 -0.1239 -0.5845
H -1.0612 -2.7299 -0.2364
H -0.6752 -2.4641 1.4636
H -1.4754 -0.5204 0.4163

19
O=Cc1cccc(C(=O)CCl)c1 conformer 4, 3.7 kJ/mol
O 1.3171 3.6097 0.7603
C 1.9554 2.5933 0.6224
C 1.3590 1.2693 0.3314
C 2.1910 0.1601 0.1917
C 1.6481 -1.0880 -0.0865
C 0.2730 -1.2252 -0.2252
C -0.5673 -0.1154 -0.0880
C -2.0462 -0.2063 -0.2652
O -2.7542 0.7739 -0.1956
C -2.6772 -1.5522 -0.5745
Cl -2.5807 -2.6240 0.8473
C -0.0185 1.1325 0.1927
H 3.0567 2.6001 0.7085
H 3.2616 0.2781 0.3019
H 2.2895 -1.9506 -0.1918
H -0.1413 -2.2022 -0.4266
H -3.7250 -1.3932 -0.8000
H -2.1806 -2.0556 -1.3998
H -0.6604 1.9958 0.2969

C=C[C@]1(C)C[C@](Cl)(C(=O)N(C)[C@@]2([Si](C)(C)C)CCC[C@@H](Cl)CO2)C1:

| conformer | shape | ΔE (kJ/mol) |
| --- | --- | --- |
| 1 | C1-C2-C3-C4 129°; C5-C6-C8-O9 5°; C6-C8-N10-C11 9°; C8-N10-C12-Si13 -83°; N10-C12-Si13-C14 -55° | 0.0 |
| 2 | C1-C2-C3-C4 127°; C5-C6-C8-O9 26°; C6-C8-N10-C11 -13°; C8-N10-C12-Si13 54°; N10-C12-Si13-C14 -102° | 5.1 |
| 3 | C1-C2-C3-C4 115°; C5-C6-C8-O9 -136°; C6-C8-N10-C11 24°; C8-N10-C12-Si13 -66°; N10-C12-Si13-C14 -23° | 10.1 |
| 4 | C1-C2-C3-C4 119°; C5-C6-C8-O9 27°; C6-C8-N10-C11 -15°; C8-N10-C12-Si13 56°; N10-C12-Si13-C14 27° | 10.5 |
| 5 | C1-C2-C3-C4 -116°; C5-C6-C8-O9 4°; C6-C8-N10-C11 16°; C8-N10-C12-Si13 -62°; N10-C12-Si13-C14 102° | 11.2 |

C=C[C@]1(C)C[C@](Cl)(C(=O)N(C)[C@@]2([Si](C)(C)C)CCC[C@H](Cl)CO2)C1:

| conformer | shape | ΔE (kJ/mol) |
| --- | --- | --- |
| 1 | C1-C2-C3-C4 -116°; C5-C6-C8-O9 -135°; C6-C8-N10-C11 24°; C8-N10-C12-Si13 -66°; N10-C12-Si13-C14 -132° | 0.0 |
| 2 | C1-C2-C3-C4 113°; C5-C6-C8-O9 -126°; C6-C8-N10-C11 10°; C8-N10-C12-Si13 -56°; N10-C12-Si13-C14 -25° | 0.5 |
| 3 | C1-C2-C3-C4 128°; C5-C6-C8-O9 3°; C6-C8-N10-C11 18°; C8-N10-C12-Si13 -67°; N10-C12-Si13-C14 -139° | 11.6 |
| 4 | C1-C2-C3-C4 -114°; C5-C6-C8-O9 0°; C6-C8-N10-C11 20°; C8-N10-C12-Si13 -66°; N10-C12-Si13-C14 -137° | 13.2 |
| 5 | C1-C2-C3-C4 -119°; C5-C6-C8-O9 -107°; C6-C8-N10-C11 -11°; C8-N10-C12-Si13 58°; N10-C12-Si13-C14 134° | 16.2 |

C=Cc1ccc2nc(O)[nH]c2c1:

| conformer | shape | ΔE (kJ/mol) |
| --- | --- | --- |
| 1 | C1-C2-C3-C4 -175°; N7-C8-O9-H18 0° | 0.0 |
| 2 | C1-C2-C3-C4 -15°; N7-C8-O9-H18 1° | 0.2 |
| 3 | C1-C2-C3-C4 3°; N7-C8-O9-H18 -178° | 28.3 |
| 4 | C1-C2-C3-C4 173°; N7-C8-O9-H18 171° | 28.3 |

CC(=O)N[C@@H](C(=O)[C@@H]1CCCO1)c1[nH]ccc1N:

| conformer | shape | ΔE (kJ/mol) |
| --- | --- | --- |
| 1 | C1-C2-N4-C5 -175°; C2-N4-C5-C6 64°; N4-C5-C6-O7 26°; C5-C6-C8-C9 118°; N4-C5-C13-N14 157°; hydrogen bond N14-H···O12 2.10 Å | 0.0 |
| 2 | C1-C2-N4-C5 -174°; C2-N4-C5-C6 62°; N4-C5-C6-O7 30°; C5-C6-C8-C9 111°; N4-C5-C13-N14 160°; hydrogen bond N14-H···O12 2.08 Å | 0.1 |
| 3 | C1-C2-N4-C5 -174°; C2-N4-C5-C6 64°; N4-C5-C6-O7 34°; C5-C6-C8-C9 105°; N4-C5-C13-N14 145° | 1.7 |
| 4 | C1-C2-N4-C5 179°; C2-N4-C5-C6 60°; N4-C5-C6-O7 -157°; C5-C6-C8-C9 169°; N4-C5-C13-N14 159°; hydrogen bond N18-H···O12 2.21 Å | 8.4 |
| 5 | C1-C2-N4-C5 1°; C2-N4-C5-C6 169°; N4-C5-C6-O7 12°; C5-C6-C8-C9 152°; N4-C5-C13-N14 -43°; hydrogen bond N18-H···O12 2.10 Å | 20.4 |